Vibrations (computed, isolated molecules, harmonic)

**COc1cccc(SC[C@@H](Cl)[P@@](C)c2cnnnc2O)c1, C13H15ClN3O2PS**

Frequencies (harmonic, cm-1): 13, 40, 44, 64, 77, 82, 112, 126, 132, 165, 165, 187, 195, 213, 223, 243, 248, 275, 279, 281, 304, 368, 371, 407, 426, 442, 456, 462, 492, 553, 560, 593, 600, 612, 640, 685, 702, 715, 726, 733, 785, 790, 803, 876, 879, 883, 891, 896, 912, 925, 952, 986, 1008, 1047, 1067, 1069, 1072, 1096, 1127, 1164, 1175, 1181, 1183, 1192, 1200, 1216, 1278, 1294, 1304, 1317, 1326, 1334, 1342, 1358, 1448, 1451, 1464, 1476, 1480, 1489, 1508, 1522, 1526, 1560, 1604, 1622, 1639, 3033, 3033, 3076, 3121, 3121, 3128, 3128, 3148, 3166, 3186, 3202, 3203, 3205, 3213, 3754
Zero-point energy: 708.5 kJ/mol
Entropy at 298.15 K (vibrations below 60 cm^-1 counted as 60): 626.9 J/(mol K)
Rotational constants (GHz): 0.364, 0.206, 0.160

**CC[C@@H](Cl)C(C)=O, C5H9ClO**

Frequencies (harmonic, cm-1): 54, 105, 118, 180, 207, 219, 287, 370, 419, 544, 597, 725, 782, 857, 927, 974, 1036, 1068, 1116, 1151, 1198, 1246, 1292, 1359, 1388, 1406, 1417, 1475, 1485, 1488, 1507, 1519, 1782, 3042, 3047, 3066, 3080, 3109, 3122, 3125, 3137, 3170
Zero-point energy: 348.1 kJ/mol
Entropy at 298.15 K (vibrations below 60 cm^-1 counted as 60): 384.8 J/(mol K)
Rotational constants (GHz): 2.257, 1.933, 1.235

**CS[C@@]12CCCS[C@@H]1CN(C(=O)NC(C)(C)CB(O)O)CN2, C13H26BN3O3S2**

Frequencies (harmonic, cm-1): 11, 28, 35, 62, 77, 87, 98, 104, 129, 140, 153, 163, 179, 190, 215, 222, 239, 250, 267, 270, 289, 298, 312, 329, 333, 354, 380, 393, 397, 415, 447, 450, 460, 471, 488, 537, 540, 552, 555, 632, 646, 680, 697, 743, 746, 756, 802, 820, 825, 836, 852, 868, 887, 892, 906, 941, 948, 960, 970, 976, 984, 1008, 1020, 1038, 1041, 1062, 1072, 1097, 1114, 1114, 1117, 1150, 1164, 1167, 1196, 1198, 1222, 1230, 1246, 1257, 1274, 1289, 1302, 1305, 1314, 1331, 1338, 1346, 1381, 1382, 1383, 1396, 1398, 1410, 1416, 1418, 1456, 1472, 1472, 1477, 1483, 1492, 1493, 1499, 1500, 1508, 1509, 1518, 1520, 1522, 1559, 1689, 2999, 3022, 3024, 3028, 3034, 3038, 3040, 3042, 3043, 3050, 3077, 3094, 3097, 3101, 3109, 3111, 3120, 3124, 3126, 3130, 3132, 3146, 3518, 3639, 3720, 3904
Zero-point energy: 1071.4 kJ/mol
Entropy at 298.15 K (vibrations below 60 cm^-1 counted as 60): 673.5 J/(mol K)
Rotational constants (GHz): 0.464, 0.120, 0.111

**CN(C)C(=O)/C=C/[C@@H](O)CN, C7H14N2O2**

Frequencies (harmonic, cm-1): 23, 58, 66, 89, 95, 102, 155, 176, 222, 245, 258, 290, 319, 388, 428, 495, 537, 573, 599, 669, 718, 831, 861, 878, 922, 978, 990, 1009, 1023, 1086, 1088, 1130, 1154, 1175, 1180, 1191, 1264, 1296, 1309, 1326, 1339, 1368, 1406, 1432, 1441, 1454, 1479, 1503, 1509, 1512, 1517, 1545, 1660, 1690, 1725, 2948, 3021, 3022, 3026, 3086, 3097, 3107, 3152, 3169, 3178, 3237, 3518, 3608, 3731
Zero-point energy: 566.3 kJ/mol
Entropy at 298.15 K (vibrations below 60 cm^-1 counted as 60): 482.7 J/(mol K)
Rotational constants (GHz): 2.763, 0.432, 0.390

**CN(C)C(=O)/C=C\[C@@H](O)CN, C7H14N2O2**

Frequencies (harmonic, cm-1): 33, 65, 81, 105, 121, 128, 155, 191, 225, 249, 280, 328, 385, 393, 417, 477, 515, 564, 656, 669, 710, 807, 835, 869, 912, 992, 1005, 1022, 1045, 1086, 1126, 1129, 1133, 1175, 1179, 1181, 1232, 1309, 1315, 1337, 1386, 1402, 1410, 1441, 1456, 1465, 1485, 1488, 1496, 1506, 1517, 1556, 1668, 1670, 1696, 2994, 3029, 3032, 3037, 3085, 3086, 3099, 3145, 3171, 3176, 3184, 3497, 3580, 3682
Zero-point energy: 567.5 kJ/mol
Entropy at 298.15 K (vibrations below 60 cm^-1 counted as 60): 471.2 J/(mol K)
Rotational constants (GHz): 2.457, 0.504, 0.467